Isomers, computed (gas phase, 298.15 K, from a machine-learned potential, ±0.02 eV)

C9H15NO2

{"isomer": "CN(C)[C@H]1C(=O)OC[C@@H]1C1CC1", "relative_enthalpy_ev": 1.767}
{"isomer": "CC(=O)N[C@H]1CCCC[C@H]1C=O", "relative_enthalpy_ev": 0.000}
{"isomer": "C=C(C)[C@H]1COC(=O)[C@@H]1N(C)C", "relative_enthalpy_ev": 1.404}
{"isomer": "C=C[C@H](CC(=O)O)C[C@H](N)C=C", "relative_enthalpy_ev": 1.253}

C6H14NO2P

{"isomer": "CC(C)N(C(=O)O)P(C)C", "relative_enthalpy_ev": 0.000}
{"isomer": "CO/C(CO)=N/CP(C)C", "relative_enthalpy_ev": 2.075}
{"isomer": "CP(C)C[C@H](CN)C(=O)O", "relative_enthalpy_ev": 0.581}